Distorted molecules: computed positions (Å) and forces (meV/Å, ±9); atoms in the order of the SMILES, hydrogens last

C=C(C)CO/C=C/c1ccc(F)cc1

Energy above the relaxed shape: 635 meV

C1: at (1.095, -4.103, 1.705); force (-114, 4, 652)
C2: at (1.233, -3.377, 0.586); force (42, -735, 1519)
C3: at (2.106, -3.787, -0.510); force (9, 485, -2168)
C4: at (0.493, -2.128, 0.415); force (-1377, 911, 2440)
O5: at (1.399, -1.097, 0.171); force (563, 776, -535)
C6: at (0.859, 0.123, -0.065); force (2668, 239, 202)
C7: at (-0.391, 0.480, -0.004); force (-3332, 1095, 47)
C8: at (-0.887, 1.903, -0.201); force (1333, -1551, 484)
C9: at (-0.056, 2.983, 0.033); force (-2418, 1914, -1661)
C10: at (-0.543, 4.308, -0.292); force (1497, -1721, 1412)
C11: at (-1.823, 4.467, -0.654); force (-2913, -370, -1086)
F12: at (-2.330, 5.729, -0.855); force (442, -946, 122)
C13: at (-2.723, 3.350, -0.861); force (2796, 1648, 920)
C14: at (-2.207, 2.105, -0.612); force (-95, 507, -53)
H15: at (0.480, -3.767, 2.568); force (411, -223, -866)
H16: at (1.629, -5.050, 1.837); force (-218, 376, -117)
H17: at (2.607, -4.701, -0.310); force (340, -842, 200)
H18: at (1.493, -3.915, -1.445); force (567, 52, 693)
H19: at (2.878, -3.039, -0.767); force (-442, -153, 267)
H20: at (-0.092, -1.857, 1.393); force (743, -624, -1700)
H21: at (-0.192, -2.204, -0.405); force (-637, -19, -555)
H22: at (1.649, 0.874, -0.231); force (-398, -587, -39)
H23: at (-1.191, -0.253, 0.178); force (486, 342, -112)
H24: at (0.930, 2.914, 0.348); force (1517, -389, 620)
H25: at (0.080, 5.145, -0.071); force (231, 475, -128)
H26: at (-3.716, 3.521, -1.133); force (-1299, 211, -405)
H27: at (-2.861, 1.281, -0.717); force (-400, -880, -151)

Bond to hydrogen, length, relaxed length, force on H away from its neighbour:
C1–H15 1.112 1.081 -967
C1–H16 1.095 1.082 -446
C3–H17 1.061 1.089 923
C3–H18 1.125 1.091 -891
C3–H19 1.105 1.089 -474
C4–H20 1.171 1.093 -1935
C4–H21 1.071 1.095 834
C6–H22 1.103 1.082 -679
C7–H23 1.100 1.080 -600
C9–H24 1.037 1.082 1656
C10–H25 1.067 1.080 481
C13–H26 1.044 1.080 1376
C14–H27 1.057 1.082 948

COc1ccc(CC(=O)SC[N+](=O)[O-])cc1

Energy above the relaxed shape: 5978 meV

C1: at (-1.969, 3.141, -2.757); force (-3939, -4623, 6003)
O2: at (-1.525, 3.267, -1.235); force (-362, -721, -4061)
C3: at (-0.645, 2.275, -0.878); force (-313, 3566, 5006)
C4: at (-0.282, 2.534, 0.522); force (3304, -4163, -985)
C5: at (0.689, 1.702, 1.202); force (-5187, -2285, -14059)
C6: at (1.211, 0.583, 0.291); force (-711, 3862, 3823)
C7: at (2.197, -0.160, 0.998); force (1018, -5760, 1757)
C8: at (1.572, -1.768, 1.128); force (4329, -791, -5418)
O9: at (1.956, -2.662, 0.279); force (-1523, 3078, 3000)
S10: at (0.437, -2.075, 2.309); force (-889, 842, 1816)
C11: at (-0.020, -3.692, 1.898); force (-6097, 3464, 1952)
N12: at (-1.125, -3.653, 0.723); force (876, -13211, 8745)
O13: at (-1.372, -2.798, 0.120); force (-2283, 11318, -7648)
O14: at (-1.757, -4.782, 0.720); force (1413, 1597, -97)
C15: at (0.804, 0.382, -0.991); force (856, -1478, 1305)
C16: at (-0.088, 1.255, -1.517); force (-2585, -1172, -4193)
H17: at (-2.636, 1.981, -2.649); force (1982, 3350, -839)
H18: at (-1.161, 2.982, -3.348); force (2165, 207, -1851)
H19: at (-2.756, 3.848, -2.891); force (281, 792, -355)
H20: at (-0.545, 3.398, 0.979); force (-1375, 2481, 1169)
H21: at (0.999, 1.923, 2.037); force (3333, 1739, 8495)
H22: at (3.200, -0.286, 0.602); force (-180, -212, -820)
H23: at (2.432, -0.021, 2.052); force (-721, 1149, 110)
H24: at (0.632, -4.199, 1.434); force (5340, -3904, -2678)
H25: at (-0.533, -4.129, 2.759); force (264, -189, -507)
H26: at (1.048, -0.563, -1.491); force (204, 651, 17)
H27: at (-0.595, 0.948, -2.456); force (800, 415, 309)

Bond to hydrogen, length, relaxed length, force on H away from its neighbour:
C1–H17 1.342 1.092 -3947
C1–H18 1.014 1.092 2773
C1–H19 1.066 1.085 362
C4–H20 1.012 1.080 3003
C5–H21 0.918 1.082 9274
C7–H22 1.086 1.089 157
C7–H23 1.089 1.090 98
C11–H24 0.947 1.088 7076
C11–H25 1.093 1.084 -448
C15–H26 1.097 1.083 -523
C16–H27 1.110 1.078 -741